## Calculated geometry and vibrations (isolated molecules, Å, at the energy minimum)

### Cc1ccc([C@@H](C=O)/C=C\CF)cc1, C12H13FO

27
Cc1ccc([C@@H](C=O)/C=C\CF)cc1 C12H13FO
C -1.415 -2.208 -3.082
C -0.888 -1.541 -1.844
C -1.701 -1.337 -0.733
C -1.198 -0.746 0.423
C 0.130 -0.338 0.492
C 0.697 0.270 1.762
C 1.488 -0.824 2.460
O 2.661 -0.762 2.731
C 1.526 1.509 1.552
C 1.051 2.668 1.095
C -0.362 2.916 0.693
F -0.767 4.160 1.166
C 0.950 -0.540 -0.619
C 0.445 -1.131 -1.768
H -1.148 -3.266 -3.092
H -2.499 -2.138 -3.137
H -0.996 -1.756 -3.980
H -2.740 -1.638 -0.769
H -1.850 -0.592 1.274
H -0.150 0.491 2.422
H 0.901 -1.732 2.687
H 2.576 1.421 1.796
H 1.722 3.510 0.974
H -1.046 2.170 1.095
H -0.466 2.936 -0.393
H 1.985 -0.226 -0.585
H 1.094 -1.276 -2.622

Vibrational wavenumbers, cm⁻¹: 11, 23, 26, 54, 66, 96, 130, 155, 214, 226, 276, 336, 362, 389, 412, 442, 530, 539, 613, 652, 691, 724, 737, 778, 825, 828, 853, 922, 962, 986, 987, 1000, 1013, 1014, 1040, 1058, 1066, 1085, 1125, 1137, 1202, 1207, 1228, 1244, 1262, 1279, 1295, 1327, 1350, 1383, 1415, 1419, 1439, 1450, 1497, 1502, 1510, 1552, 1623, 1662, 1710, 1780, 2937, 3014, 3041, 3051, 3108, 3109, 3131, 3164, 3170, 3171, 3183, 3187, 3192
Zero-point energy: 137.5 kcal/mol
Entropy at 298.15 K (vibrations below 60 cm^-1 counted as 60): 505.4 J/(mol K)
Rotational constants (GHz): 0.824, 0.450, 0.335

### Cc1ccc([C@@H](C=O)/C=C\OC(F)(F)F)cc1, C12H11F3O2

28
Cc1ccc([C@@H](C=O)/C=C\OC(F)(F)F)cc1 C12H11F3O2
C -0.090 -3.953 1.751
C 0.213 -2.655 1.057
C 0.423 -1.484 1.780
C 0.675 -0.278 1.135
C 0.721 -0.217 -0.254
C 0.980 1.098 -0.969
C 2.169 0.907 -1.888
O 2.131 1.008 -3.089
C -0.223 1.595 -1.711
C -1.178 2.323 -1.151
O -1.086 2.648 0.199
C -1.986 3.544 0.646
F -1.771 3.727 1.933
F -1.882 4.718 0.023
F -3.241 3.125 0.478
C 0.517 -1.388 -0.986
C 0.267 -2.589 -0.336
H 0.251 -3.934 2.784
H -1.163 -4.145 1.759
H 0.391 -4.789 1.247
H 0.390 -1.513 2.862
H 0.827 0.623 1.714
H 1.277 1.828 -0.211
H 3.103 0.626 -1.371
H -0.324 1.342 -2.756
H -2.058 2.680 -1.662
H 0.554 -1.360 -2.068
H 0.115 -3.488 -0.918

Vibrational wavenumbers, cm⁻¹: 9, 19, 21, 26, 56, 68, 81, 118, 161, 184, 206, 228, 308, 360, 372, 412, 413, 441, 453, 522, 550, 578, 627, 628, 648, 697, 721, 731, 762, 774, 828, 831, 853, 900, 928, 940, 964, 986, 1006, 1029, 1041, 1065, 1090, 1129, 1140, 1205, 1210, 1212, 1238, 1243, 1253, 1275, 1318, 1321, 1327, 1353, 1408, 1418, 1435, 1446, 1497, 1502, 1552, 1624, 1662, 1732, 1778, 2945, 3040, 3048, 3107, 3130, 3166, 3171, 3182, 3187, 3212, 3236
Zero-point energy: 130.6 kcal/mol
Entropy at 298.15 K (vibrations below 60 cm^-1 counted as 60): 550.0 J/(mol K)
Rotational constants (GHz): 0.617, 0.264, 0.204

### Cc1ccc([C@@H](C=O)/C=C/[N+](=O)[O-])cc1, C11H11NO3

26
Cc1ccc([C@@H](C=O)/C=C/[N+](=O)[O-])cc1 C11H11NO3
C -0.870 -3.350 2.079
C -0.463 -2.243 1.149
C 0.876 -2.035 0.824
C 1.251 -1.032 -0.063
C 0.293 -0.205 -0.642
C 0.685 0.906 -1.586
C -0.146 0.808 -2.855
O -0.833 1.697 -3.288
C 0.615 2.287 -1.005
C 0.435 2.531 0.286
N 0.420 3.902 0.780
O 0.556 4.823 -0.010
O 0.270 4.026 1.990
C -1.050 -0.406 -0.318
C -1.419 -1.411 0.565
H -1.772 -3.088 2.629
H -1.077 -4.264 1.520
H -0.083 -3.571 2.796
H 1.636 -2.664 1.270
H 2.297 -0.886 -0.299
H 1.720 0.728 -1.906
H -0.086 -0.170 -3.362
H 0.727 3.125 -1.680
H 0.294 1.810 1.073
H -1.809 0.233 -0.752
H -2.465 -1.551 0.807

Vibrational wavenumbers, cm⁻¹: 23, 34, 36, 49, 62, 96, 131, 143, 196, 214, 259, 297, 337, 372, 413, 442, 501, 535, 580, 636, 662, 728, 738, 754, 778, 826, 832, 857, 874, 931, 966, 982, 989, 996, 1011, 1025, 1042, 1066, 1085, 1133, 1202, 1208, 1241, 1248, 1285, 1306, 1313, 1332, 1354, 1391, 1414, 1420, 1445, 1497, 1501, 1556, 1591, 1623, 1664, 1711, 1779, 2947, 3003, 3042, 3110, 3133, 3168, 3170, 3185, 3188, 3199, 3256
Zero-point energy: 126.0 kcal/mol
Entropy at 298.15 K (vibrations below 60 cm^-1 counted as 60): 513.8 J/(mol K)
Rotational constants (GHz): 0.838, 0.355, 0.282